## Conformers of COC(=O)[C@H]1CO[C@H](C(F)(F)F)[C@H]1OC(C)C, computed (isolated molecules, atoms numbered as in the SMILES, hydrogens last, ±0.4 kJ/mol)

conformer: shape | energy above the lowest (kJ/mol)
- 1: C1-O2-C3-O4 -3°; O2-C3-C5-C6 -175°; O7-C8-C9-F10 -66°; C8-C13-O14-C15 -89°; C13-O14-C15-C16 -82° | 0.0
- 2: C1-O2-C3-O4 1°; O2-C3-C5-C6 17°; O7-C8-C9-F10 -65°; C8-C13-O14-C15 -124°; C13-O14-C15-C16 77° | 2.1
- 3: C1-O2-C3-O4 1°; O2-C3-C5-C6 9°; O7-C8-C9-F10 -66°; C8-C13-O14-C15 -91°; C13-O14-C15-C16 -81° | 3.1
- 4: C1-O2-C3-O4 2°; O2-C3-C5-C6 4°; O7-C8-C9-F10 56°; C8-C13-O14-C15 -90°; C13-O14-C15-C16 -80° | 3.1
- 5: C1-O2-C3-O4 -3°; O2-C3-C5-C6 151°; O7-C8-C9-F10 -61°; C8-C13-O14-C15 -158°; C13-O14-C15-C16 79° | 7.4